Bonds broken and formed, computed (gas phase, 298.15 K, bond dissociation enthalpies in kcal/mol, ±0.5 kcal/mol):

COC=CNC(C)=O + OO -> CC(=O)NO + COC=CO: ΔH -18.4 kcal/mol
  broken: N-C in COC=CNC(C)=O 109.5, O-O in OO 50.1
  formed: N-O in CC(=O)NO 70.3, C-O in COC=CO 107.7

COC=COCF + Br -> COC=CBr + OCF: ΔH -3.7 kcal/mol
  broken: C-O in COC=COCF 92.7, Br-H in Br 87.2
  formed: C-Br in COC=CBr 79.4, O-H in OCF 104.2

ClCC=COCCl + N -> NCCl + OC=CCCl: ΔH -3.7 kcal/mol
  broken: C-O in ClCC=COCCl 62.3, N-H in N 107.2
  formed: C-N in NCCl 89.0, O-H in OC=CCCl 84.2